**Enthalpies of isomers, computed (isolated molecules, 298.15 K, ±1.1 kJ/mol)**

C15H27N5O3S:

isomer,relative enthalpy (kJ/mol)
COC(=O)[C@H]1CCC[C@H]1N[C@]1(N)C[C@@H](NC(=O)NC2CNC2)CS1,11.1
COC(=O)[C@H]1CCC[C@H]1N[C@@]1(N)C[C@@H](NC(=O)NC2CNC2)CS1,10.2
COC(=O)[C@H]1CCC[C@H]1N[C@@]1(N)C[C@H](NC(=O)NC2CNC2)CS1,5.1
COC(=O)[C@H]1CCC[C@H]1N[C@]1(N)C[C@H](NC(=O)NC2CNC2)CS1,0.0

C6H11NOS:

isomer,relative enthalpy (kJ/mol)
C1C[C@H]2CSCN[C@@H]2O1,2.0
C1C[C@H]2CSCN[C@H]2O1,0.0